# Calculated reaction thermochemistry (gas phase, 298.15 K, ±2 kJ/mol)

{"reaction": "CC(=N)OCC(C)(C)O → C=C(C)COC(C)=N + water (O)", "type": "reverse of the addition of water to the C=C bond", "reaction_enthalpy_kj_per_mol": 66}
{"reaction": "CC(=N)OCC(C)C → C=C(C)COC(C)=N + hydrogen ([H][H])", "type": "reverse of the hydrogenation of the C=C bond", "reaction_enthalpy_kj_per_mol": 124}
{"reaction": "CC(=N)OCC1(C)CC=CCC1 → C=C(C)COC(C)=N + 1,3-butadiene (C=CC=C)", "type": "reverse of the Diels-Alder reaction with 1,3-butadiene", "reaction_enthalpy_kj_per_mol": 166}
{"reaction": "CC(=N)OCC(C)(C)Cl → C=C(C)COC(C)=N + hydrogen chloride (Cl)", "type": "reverse of the addition of hydrogen chloride to the C=C bond", "reaction_enthalpy_kj_per_mol": 76}